Enthalpies of isomers of C11H13ClO2 (computed, isolated molecules, 298.15 K, ±3 kJ/mol):

isomer,relative enthalpy (kJ/mol)
COCCC(=O)Cc1ccc(Cl)cc1,107
CC(=O)O[C@@H](CCl)c1ccc(C)cc1,0